## Enthalpies of homolysis (calculated, gas phase, 298.15 K, some bonds left out, ±0.5 kcal/mol)

### CN=CC[Si](C)(C)C

bond: radicals formed, enthalpy of homolysis (kcal/mol)
- C-H: [CH2][Si](C)(C)CC=NC + [H], 101.3
- C-H: CN=[C]C[Si](C)(C)C + [H], 96.0
- C-Si: CN=CC[Si](C)C + [CH3], 92.7
- C-C: [CH]=NC + [CH2][Si](C)(C)C, 89.4
- C-H: CN=C[CH][Si](C)(C)C + [H], 88.5
- C-H: [CH2]N=CC[Si](C)(C)C + [H], 88.4
- C-Si: [CH2]C=NC + C[Si](C)C, 81.2
- C-N: [CH3] + C[Si](C)(C)CC=[N], 74.2

### C=C(C)C1CCO1

- C-H: [CH]=C(C)C1CCO1 + [H], 112.4
- C-H: C=C(C)C1[CH]CO1 + [H], 102.0
- C-C: C=[C]C1CCO1 + [CH3], 100.7
- C-C: C=[C]C + [CH]1CCO1, 96.9
- C-H: C=C(C)C1C[CH]O1 + [H], 95.5
- C-H: [CH2]C(=C)C1CCO1 + [H], 89.0
- C-H: C=C(C)[C]1CCO1 + [H], 81.2

### C=CC(N=C=O)S(C)=O

- C-H: [CH]=CC(N=C=O)S(C)=O + [H], 112.4
- C-H: C=[C]C(N=C=O)S(C)=O + [H], 110.7
- C-H: [CH2]S(=O)C(C=C)N=C=O + [H], 103.0
- C-C: [CH]=C + CS(=O)[CH]N=C=O, 93.9
- C-H: C=C[C](N=C=O)S(C)=O + [H], 79.8
- C-N: C=C[CH]S(C)=O + [N]=C=O, 78.2
- C-S: C=CC(N=C=O)[S]=O + [CH3], 56.9
- C-S: C=C[CH]N=C=O + C[S]=O, 35.9

### NC(Br)Sc1nnns1

- N-H: [NH]C(Br)Sc1nnns1 + [H], 103.7
- C-H: N[C](Br)Sc1nnns1 + [H], 91.3
- C-N: [NH2] + Br[CH]Sc1nnns1, 85.7
- C-S: N[CH]Br + [S]c1nnns1, 68.7
- C-Br: N[CH]Sc1nnns1 + [Br], 59.6

### C#CN1CCC(C(=O)OC)CC1

- C-N: [C]#C + COC(=O)C1CC[N]CC1, 114.9
- C-H: [C]#CN1CCC(C(=O)OC)CC1 + [H], 112.7
- C-H: C#CN1C[CH]C(C(=O)OC)CC1 + [H], 100.7
- C-O: C#CN1CCC([C]=O)CC1 + C[O], 99.9
- C-H: C#CN1CCC(C(=O)O[CH2])CC1 + [H], 98.9
- C-H: C#CN1[CH]CC(C(=O)OC)CC1 + [H], 93.1
- C-C: C#CN1CC[CH]CC1 + CO[C]=O, 92.2
- C-H: C#CN1CC[C](C(=O)OC)CC1 + [H], 91.0
- C-O: C#CN1CCC(C([O])=O)CC1 + [CH3], 87.2

### CC(C)c1cccc(CCF)c1

- C-F: [CH2]Cc1cccc(C(C)C)c1 + [F], 113.6
- C-H: CC(C)c1cc[c]c(CCF)c1 + [H], 112.9
- C-H: CC(C)c1c[c]cc(CCF)c1 + [H], 112.5
- C-H: CC(C)c1[c]ccc(CCF)c1 + [H], 112.3
- C-H: CC(C)c1[c]c(CCF)ccc1 + [H], 112.0
- C-C: CC(C)c1c[c]ccc1 + [CH2]CF, 103.6
- C-H: [CH2]C(C)c1cccc(CCF)c1 + [H], 101.6
- C-C: C[CH]C + FCCc1c[c]ccc1, 100.8
- C-H: CC(C)c1cccc(C[CH]F)c1 + [H], 99.9
- C-H: CC(C)c1cccc([CH]CF)c1 + [H], 89.7
- C-H: C[C](C)c1cccc(CCF)c1 + [H], 87.0
- C-C: [CH2]c1cccc(C(C)C)c1 + [CH2]F, 80.0
- C-C: [CH3] + C[CH]c1cccc(CCF)c1, 76.6